Calculated bond dissociation enthalpy by substituent (isolated molecules, 298.15 K, ±0.5 kcal/mol)

substituent: molecule, product, bond dissociation enthalpy (kcal/mol)
cyclobutyl: FC(F)CO[SiH2]C1CCC1, [CH2]C(F)F + [O][SiH2]C1CCC1, 96.5
H: FC(F)CO[SiH3], [CH2]C(F)F + [O][SiH3], 96.6
mercapto: FC(F)CO[SiH2]S, [CH2]C(F)F + [O][SiH2]S, 97.1
4-cyanophenyl: N#Cc1ccc([SiH2]OCC(F)F)cc1, N#Cc1ccc([SiH2][O])cc1 + [CH2]C(F)F, 97.5
chloro: FC(F)CO[SiH2]Cl, [CH2]C(F)F + [O][SiH2]Cl, 97.6
nitro: O=[N+]([O-])[SiH2]OCC(F)F, [O][SiH2][N+](=O)[O-] + [CH2]C(F)F, 100.1

tert-butyl: CC(C)(C)c1ccc(S(C)(=O)=O)nn1, CC(C)(C)c1c[c]c(S(C)(=O)=O)nn1 + [H], 113.8
phenyl: CS(=O)(=O)c1ccc(-c2ccccc2)nn1, CS(=O)(=O)c1[c]cc(-c2ccccc2)nn1 + [H], 114.1
vinyl: C=Cc1ccc(S(C)(=O)=O)nn1, C=Cc1c[c]c(S(C)(=O)=O)nn1 + [H], 114.2
amino: CS(=O)(=O)c1ccc(N)nn1, CS(=O)(=O)c1[c]cc(N)nn1 + [H], 114.4
mercapto: CS(=O)(=O)c1ccc(S)nn1, CS(=O)(=O)c1[c]cc(S)nn1 + [H], 114.5
carbamoyl: CS(=O)(=O)c1ccc(C(N)=O)nn1, CS(=O)(=O)c1[c]cc(C(N)=O)nn1 + [H], 114.8
fluoro: CS(=O)(=O)c1ccc(F)nn1, CS(=O)(=O)c1[c]cc(F)nn1 + [H], 114.8
cyano: CS(=O)(=O)c1ccc(C#N)nn1, CS(=O)(=O)c1[c]cc(C#N)nn1 + [H], 114.8

4-(trifluoromethyl)phenyl: FC(F)(F)c1ccc(C=C=CC2CO2)cc1, FC(F)(F)c1ccc(C=C=[C]C2CO2)cc1 + [H], 84.4
ethynyl: C#CC=C=CC1CO1, C#CC=C=[C]C1CO1 + [H], 85.3
methoxycarbonyl: COC(=O)C=C=CC1CO1, COC(=O)C=C=[C]C1CO1 + [H], 88.7
chloromethyl: ClCC=C=CC1CO1, ClCC=C=[C]C1CO1 + [H], 89.9
H: C=C=CC1CO1, C=C=[C]C1CO1 + [H], 90.6
methoxymethyl: COCC=C=CC1CO1, COCC=C=[C]C1CO1 + [H], 90.7